Conformers of c1nncc2c1CCCCCC2, calculated (gas phase, atoms numbered as in the SMILES, hydrogens last, ±0.1 kcal/mol):

conformer: shape; relative energy (kcal/mol)
1: differs in other angles; 0.00
2: differs in other angles; 5.06
3: differs in other angles; 5.64